# Electron affinities of radicals, computed (isolated molecules, 298.15 K, machine-learned potential, ±0.6 kcal/mol)

radical	anion	electron affinity (kcal/mol)
C=CC=C(C(=O)[CH]C#N)c1ccc(N)cc1	C=CC=C(C(=O)[CH-]C#N)c1ccc(N)cc1	69.1
C=CC=C(C(=O)CC#N)c1ccc([NH])cc1	C=CC=C(C(=O)CC#N)c1ccc([NH-])cc1	56.0